**Calculated bond strengths (isolated molecules, 298.15 K, machine-learned potential, ±0.6 kcal/mol)**

CSc1ccc(-c2ccccc2)nc1

bond  radicals formed                                  bond dissociation enthalpy (kcal/mol)
C-S   methyl radical ([CH3]) + [S]c1ccc(-c2ccccc2)nc1  65.6
C-S   C[S] + [c]1ccc(-c2ccccc2)nc1                     86.3
C-C   CSc1cc[c]nc1 + phenyl radical ([c]1ccccc1)       114.1
C-H   [CH2]Sc1ccc(-c2ccccc2)nc1 + hydrogen atom ([H])  93.3
C-H   CSc1[c]cc(-c2ccccc2)nc1 + hydrogen atom ([H])    111.0
C-H   CSc1c[c]c(-c2ccccc2)nc1 + hydrogen atom ([H])    111.2
C-H   CSc1ccc(-c2[c]cccc2)nc1 + hydrogen atom ([H])    110.6
C-H   CSc1ccc(-c2c[c]ccc2)nc1 + hydrogen atom ([H])    112.6
C-H   CSc1ccc(-c2cc[c]cc2)nc1 + hydrogen atom ([H])    112.2
C-H   CSc1[c]nc(-c2ccccc2)cc1 + hydrogen atom ([H])    105.1

CC(=O)NC(C)CCC(C)C

bond  radicals formed                                 bond dissociation enthalpy (kcal/mol)
C-C   methyl radical ([CH3]) + CC(C)CCC(C)N[C]=O      87.9
C-N   acetyl radical (C[C]=O) + CC(C)CCC(C)[NH]       97.1
C-N   CC([NH])=O + C[CH]CCC(C)C                       96.2
C-C   CC(=O)N[CH]CCC(C)C + methyl radical ([CH3])     84.4
C-C   C[CH]NC(C)=O + [CH2]CC(C)C                      83.5
C-C   [CH2]C(C)NC(C)=O + [CH2]C(C)C                   89.7
C-C   [CH2]CC(C)NC(C)=O + isopropyl radical (C[CH]C)  87.4
C-C   C[CH]CCC(C)NC(C)=O + methyl radical ([CH3])     87.9
C-H   [CH2]C(=O)NC(C)CCC(C)C + hydrogen atom ([H])    98.5
N-H   CC(=O)[N]C(C)CCC(C)C + hydrogen atom ([H])      107.1
C-H   C[C](CCC(C)C)NC(C)=O + hydrogen atom ([H])      94.9
C-H   [CH2]C(CCC(C)C)NC(C)=O + hydrogen atom ([H])    102.2
C-H   CC(=O)NC(C)[CH]CC(C)C + hydrogen atom ([H])     99.3
C-H   CC(=O)NC(C)C[CH]C(C)C + hydrogen atom ([H])     98.5
C-H   C[C](C)CCC(C)NC(C)=O + hydrogen atom ([H])      96.4
C-H   [CH2]C(C)CCC(C)NC(C)=O + hydrogen atom ([H])    102.0

C#CCN1C=CNC=C1

bond  radicals formed                          bond dissociation enthalpy (kcal/mol)
C-C   [C]#C + [CH2]N1C=CNC=C1                  112.6
C-N   C#C[CH2] + C1=CNC=C[N]1                  34.6
C-H   [C]#CCN1C=CNC=C1 + hydrogen atom ([H])   120.1
C-H   C#C[CH]N1C=CNC=C1 + hydrogen atom ([H])  77.1
C-H   C#CCN1[C]=CNC=C1 + hydrogen atom ([H])   98.7
C-H   C#CCN1C=[C]NC=C1 + hydrogen atom ([H])   100.3
N-H   C#CCN1C=C[N]C=C1 + hydrogen atom ([H])   63.2

CC(=O)OC(=O)CCC(=O)CC(=O)O

bond  radicals formed                                       bond dissociation enthalpy (kcal/mol)
C-C   methyl radical ([CH3]) + O=[C]OC(=O)CCC(=O)CC(=O)O    91.5
C-O   acetyl radical (C[C]=O) + [O]C(=O)CCC(=O)CC(=O)O      90.7
C-O   CC([O])=O + O=[C]CCC(=O)CC(=O)O                       90.3
C-C   CC(=O)O[C]=O + [CH2]CC(=O)CC(=O)O                     91.9
C-C   [CH2]C(=O)OC(C)=O + [CH2]C(=O)CC(=O)O                 81.4
C-C   [CH2]CC(=O)OC(C)=O + O=[C]CC(=O)O                     87.0
C-C   CC(=O)OC(=O)CC[C]=O + [CH2]C(=O)O                     79.5
C-C   [CH2]C(=O)CCC(=O)OC(C)=O + O=[C]O                     84.5
C-O   CC(=O)OC(=O)CCC(=O)C[C]=O + hydroxyl radical ([OH])   109.1
C-H   [CH2]C(=O)OC(=O)CCC(=O)CC(=O)O + hydrogen atom ([H])  98.4
C-H   CC(=O)OC(=O)[CH]CC(=O)CC(=O)O + hydrogen atom ([H])   92.3
C-H   CC(=O)OC(=O)C[CH]C(=O)CC(=O)O + hydrogen atom ([H])   93.9
C-H   CC(=O)OC(=O)CCC(=O)[CH]C(=O)O + hydrogen atom ([H])   91.8
O-H   CC(=O)OC(=O)CCC(=O)CC([O])=O + hydrogen atom ([H])    110.7

CC(C)C1CN(C(C)(C)C)CCO1

bond  radicals formed                                    bond dissociation enthalpy (kcal/mol)
C-C   methyl radical ([CH3]) + C[CH]C1CN(C(C)(C)C)CCO1   88.8
C-C   isopropyl radical (C[CH]C) + CC(C)(C)N1C[CH]OCC1   87.1
C-N   CC(C)C1C[N]CCO1 + tert-butyl radical (C[C](C)C)    75.9
C-C   C[C](C)N1CCOC(C(C)C)C1 + methyl radical ([CH3])    81.1
C-H   [CH2]C(C)C1CN(C(C)(C)C)CCO1 + hydrogen atom ([H])  101.6
C-H   C[C](C)C1CN(C(C)(C)C)CCO1 + hydrogen atom ([H])    97.5
C-H   CC(C)[C]1CN(C(C)(C)C)CCO1 + hydrogen atom ([H])    96.2
C-H   CC(C)C1[CH]N(C(C)(C)C)CCO1 + hydrogen atom ([H])   92.0
C-H   [CH2]C(C)(C)N1CCOC(C(C)C)C1 + hydrogen atom ([H])  101.3
C-H   CC(C)C1CN(C(C)(C)C)[CH]CO1 + hydrogen atom ([H])   92.1
C-H   CC(C)C1CN(C(C)(C)C)C[CH]O1 + hydrogen atom ([H])   97.0

FC(F)(F)c1ccc2c(Br)c[nH]c2c1

bond  radicals formed                                       bond dissociation enthalpy (kcal/mol)
C-F   fluorine atom ([F]) + F[C](F)c1ccc2c(Br)c[nH]c2c1     119.4
C-C   F[C](F)F + Brc1c[nH]c2c[c]ccc12                       111.5
C-Br  FC(F)(F)c1ccc2[c]c[nH]c2c1 + bromine atom ([Br])      87.6
C-H   FC(F)(F)c1[c]cc2c(Br)c[nH]c2c1 + hydrogen atom ([H])  114.6
C-H   FC(F)(F)c1c[c]c2c(Br)c[nH]c2c1 + hydrogen atom ([H])  114.7
C-H   FC(F)(F)c1ccc2c(Br)[c][nH]c2c1 + hydrogen atom ([H])  121.0
N-H   FC(F)(F)c1ccc2c(c1)[N]C=C2Br + hydrogen atom ([H])    90.8
C-H   FC(F)(F)c1[c]c2[nH]cc(Br)c2cc1 + hydrogen atom ([H])  115.2